# Calculated conformers (isolated molecules, atoms numbered as in the SMILES, hydrogens last, machine-learned potential, ±0.1 kcal/mol)

## COC/C(Cc1ccc(Cl)cc1)=N\O

conformer	shape	ΔE (kcal/mol)
1	C1-O2-C3-C4 174°; O2-C3-C4-C5 -23°; C3-C4-C5-C6 -67°; C4-C5-C6-C7 -68°; C4-N13-O14-H26 -177°	0.00
2	C1-O2-C3-C4 -74°; O2-C3-C4-C5 -39°; C3-C4-C5-C6 -64°; C4-C5-C6-C7 -80°; C4-N13-O14-H26 -178°	0.43

## COCC/C(=N/O)B(O)O

conformer	shape	ΔE (kcal/mol)
1	C1-O2-C3-C4 177°; O2-C3-C4-C5 -72°; C3-C4-C5-N6 -103°; C5-N6-O7-H18 177°; C4-C5-B8-O9 153°; hydrogen bond O9-H···O7 1.95 Å; hydrogen bond O10-H···O2 1.79 Å	0.00
2	C1-O2-C3-C4 -176°; O2-C3-C4-C5 -170°; C3-C4-C5-N6 -102°; C5-N6-O7-H18 -1°; C4-C5-B8-O9 3°; hydrogen bond O7-H···O10 1.82 Å	8.15
3	C1-O2-C3-C4 -175°; O2-C3-C4-C5 56°; C3-C4-C5-N6 98°; C5-N6-O7-H18 10°; C4-C5-B8-O9 -31°; hydrogen bond O7-H···O10 1.89 Å	10.43
4	C1-O2-C3-C4 -179°; O2-C3-C4-C5 -177°; C3-C4-C5-N6 -101°; C5-N6-O7-H18 -1°; C4-C5-B8-O9 2°; hydrogen bond O7-H···O10 1.83 Å	11.25

## COCC/C(=N\O)B(O)O

conformer	shape	ΔE (kcal/mol)
1	C1-O2-C3-C4 177°; O2-C3-C4-C5 -69°; C3-C4-C5-N6 -98°; C5-N6-O7-H18 -179°; C4-C5-B8-O9 -22°; hydrogen bond O9-H···O2 1.87 Å	0.00
2	C1-O2-C3-C4 -178°; O2-C3-C4-C5 59°; C3-C4-C5-N6 79°; C5-N6-O7-H18 178°; C4-C5-B8-O9 -10°; hydrogen bond O10-H···N6 2.30 Å	1.31
3	C1-O2-C3-C4 180°; O2-C3-C4-C5 -178°; C3-C4-C5-N6 -84°; C5-N6-O7-H18 -179°; C4-C5-B8-O9 -180°; hydrogen bond O9-H···N6 2.30 Å	1.44
4	C1-O2-C3-C4 -76°; O2-C3-C4-C5 -58°; C3-C4-C5-N6 -81°; C5-N6-O7-H18 -179°; C4-C5-B8-O9 -175°; hydrogen bond O9-H···N6 2.29 Å	1.45
5	C1-O2-C3-C4 -178°; O2-C3-C4-C5 -175°; C3-C4-C5-N6 -84°; C5-N6-O7-H18 -178°; C4-C5-B8-O9 -180°; hydrogen bond O9-H···N6 2.27 Å	4.25

## COCC/C(=N/O)OC(C)=O

conformer	shape	ΔE (kcal/mol)
1	C1-O2-C3-C4 170°; O2-C3-C4-C5 -72°; C3-C4-C5-N6 -115°; C5-N6-O7-H19 -178°; C4-C5-O8-C9 -97°	0.00
2	C1-O2-C3-C4 179°; O2-C3-C4-C5 180°; C3-C4-C5-N6 0°; C5-N6-O7-H19 -177°; C4-C5-O8-C9 -101°	1.07
3	C1-O2-C3-C4 -78°; O2-C3-C4-C5 -73°; C3-C4-C5-N6 -129°; C5-N6-O7-H19 179°; C4-C5-O8-C9 56°	1.08
4	C1-O2-C3-C4 178°; O2-C3-C4-C5 -75°; C3-C4-C5-N6 -124°; C5-N6-O7-H19 179°; C4-C5-O8-C9 61°	1.22

## COCC/C(=N\O)OC(C)=O

conformer	shape	ΔE (kcal/mol)
1	C1-O2-C3-C4 177°; O2-C3-C4-C5 -64°; C3-C4-C5-N6 -79°; C5-N6-O7-H19 -177°; C4-C5-O8-C9 69°	0.00
2	C1-O2-C3-C4 177°; O2-C3-C4-C5 -61°; C3-C4-C5-N6 148°; C5-N6-O7-H19 -178°; C4-C5-O8-C9 -69°	0.20
3	C1-O2-C3-C4 179°; O2-C3-C4-C5 174°; C3-C4-C5-N6 -72°; C5-N6-O7-H19 -178°; C4-C5-O8-C9 -69°	0.32
4	C1-O2-C3-C4 -179°; O2-C3-C4-C5 -178°; C3-C4-C5-N6 -83°; C5-N6-O7-H19 -177°; C4-C5-O8-C9 75°	0.40
5	C1-O2-C3-C4 -68°; O2-C3-C4-C5 -54°; C3-C4-C5-N6 118°; C5-N6-O7-H19 179°; C4-C5-O8-C9 -76°	0.67

## COCC/C(=N/O)[S@](C)=O

conformer	shape	ΔE (kcal/mol)
1	C1-O2-C3-C4 76°; O2-C3-C4-C5 61°; C3-C4-C5-N6 82°; C5-N6-O7-H18 -175°; C4-C5-S8-C9 107°	0.00
2	C1-O2-C3-C4 -178°; O2-C3-C4-C5 62°; C3-C4-C5-N6 63°; C5-N6-O7-H18 -175°; C4-C5-S8-C9 102°	0.71
3	C1-O2-C3-C4 -177°; O2-C3-C4-C5 62°; C3-C4-C5-N6 -104°; C5-N6-O7-H18 -174°; C4-C5-S8-C9 108°	1.11
4	C1-O2-C3-C4 178°; O2-C3-C4-C5 179°; C3-C4-C5-N6 -98°; C5-N6-O7-H18 -177°; C4-C5-S8-C9 106°	1.22
5	C1-O2-C3-C4 83°; O2-C3-C4-C5 -175°; C3-C4-C5-N6 -94°; C5-N6-O7-H18 -176°; C4-C5-S8-C9 107°	1.63